Calculated electron affinities of radicals (isolated molecules, 298.15 K, ±0.5 kcal/mol):

radical: anion; electron affinity (kcal/mol)
C=C[C](CC1CCC1)C(=O)O: C=C[C-](CC1CCC1)C(=O)O; 42.1
[CH2]S(=O)(=O)C=CC1CC1OC(F)(F)F: [CH2-]S(=O)(=O)C=CC1CC1OC(F)(F)F; 57.0
[CH2]C(=O)Nc1nc(C(=O)O)co1: [CH2-]C(=O)Nc1nc(C(=O)O)co1; 58.6
CC(=O)[N]c1nc(C(=O)O)co1: CC(=O)[N-]c1nc(C(=O)O)co1; 80.1
C=CC(CC1CCC1)C([O])=O: C=CC(CC1CCC1)C(=O)[O-]; 82.5
CC(=O)Nc1nc(C([O])=O)co1: CC(=O)Nc1nc(C(=O)[O-])co1; 89.5